# Geometry and vibrations of CN[C@]1(NC(=O)Nc2nnsn2)CCCNC1, C8H15N7OS (calculated, gas phase, Å, at the energy minimum)

Vibrational wavenumbers, cm⁻¹: 23, 50, 63, 96, 106, 109, 134, 188, 192, 237, 264, 284, 314, 324, 329, 383, 405, 440, 462, 507, 529, 534, 560, 579, 604, 634, 663, 715, 750, 758, 768, 773, 797, 852, 863, 881, 894, 907, 978, 984, 1013, 1028, 1059, 1080, 1117, 1130, 1140, 1159, 1173, 1176, 1194, 1222, 1247, 1276, 1281, 1320, 1343, 1350, 1356, 1387, 1388, 1397, 1461, 1484, 1487, 1490, 1496, 1500, 1506, 1508, 1516, 1537, 1562, 1598, 1770, 2997, 3012, 3035, 3048, 3070, 3072, 3085, 3094, 3107, 3124, 3128, 3502, 3555, 3585, 3631
Zero-point energy: 164.0 kcal/mol
Entropy at 298.15 K (vibrations below 60 cm^-1 counted as 60): 529.6 J/(mol K)
Rotational constants (GHz): 0.979, 0.217, 0.194

32
C8H15N7OS
H -2.92 1.76 1.81
C -0.46 0.23 -0.10
C -0.84 -0.89 -2.29
H -1.57 -0.38 1.63
H 0.21 -1.18 -2.34
H 3.51 -0.54 1.90
N 4.14 -4.09 1.02
S 2.81 -4.42 0.11
N 0.77 -0.51 0.23
H -0.97 -0.01 -2.92
H 0.55 2.11 -0.21
O 1.84 1.10 1.46
C 1.75 -0.03 1.01
H 0.42 1.30 -1.76
C -2.03 2.68 0.07
N 2.14 -2.95 0.22
C -1.26 0.55 1.16
H 0.75 -1.50 0.03
H -3.22 0.91 0.31
H -1.89 1.85 -1.79
C 2.96 -2.24 0.96
N -1.28 2.34 -1.14
H -0.58 1.07 1.85
N -1.23 -0.72 -0.90
C -0.11 1.53 -0.84
H -1.37 3.30 0.68
C -2.46 1.45 0.87
N 4.10 -2.87 1.43
H -2.21 -0.52 -0.82
H -1.43 -1.70 -2.72
H -2.89 3.28 -0.21
N 2.79 -0.94 1.32